Electron affinities of radicals (computed, isolated molecules, 298.15 K, machine-learned potential, ±2 kJ/mol)

radical: anion; electron affinity (kJ/mol)
- [C]#CCC1CCOC1=O: [C-]#CCC1CCOC1=O; 311.2
- C#CC[C]1CCOC1=O: C#CC[C-]1CCOC1=O; 177.7
- Fc1cccnc1[S]: Fc1cccnc1[S-]; 266.2